Geometry, computed (isolated molecules, Å, at the energy minimum):

FC(F)(F)c1cnc(-c2ccccc2)cn1, C11H7F3N2:

23
FC(F)(F)c1cnc(-c2ccccc2)cn1 C11H7F3N2
C 0.0546 -0.2159 0.0408
C -0.9047 3.8208 -0.9614
H 0.5047 0.1415 2.1324
H -1.5508 0.6294 -1.9174
C -1.4551 2.7658 -1.6834
C -1.1337 1.4552 -1.3601
C 0.2918 2.2474 0.4143
C -0.2630 1.1842 -0.3020
F 2.2395 -4.2510 1.4933
C 0.9816 -4.1536 1.0644
H 0.1246 -3.1422 -1.3712
N 0.7456 -1.8381 1.6595
F 0.1889 -4.6002 2.0384
H 0.9930 2.0584 1.2152
C 0.4494 -0.5883 1.3369
H -2.1359 2.9651 -2.4984
H 0.4144 4.3734 0.6401
N -0.0688 -1.1367 -0.9187
C -0.0270 3.5587 0.0843
H -1.1553 4.8408 -1.2151
C 0.2232 -2.3972 -0.5954
C 0.6382 -2.7374 0.6821
F 0.8451 -4.9802 0.0215

Rotational constants (GHz): 1.952, 0.223, 0.209

NC(=O)N1CCC(c2ccccc2)CC1, C12H16N2O:

31
NC(=O)N1CCC(c2ccccc2)CC1 C12H16N2O
H 1.4466 1.8209 2.2328
C 0.6721 -1.9327 -3.8804
C -0.3029 0.1394 3.3318
H -2.4904 0.4752 2.1729
H 0.9242 -0.3591 4.8044
H 0.5392 -2.0453 -0.4981
C 0.0507 -0.3127 -1.6762
C -1.7168 0.8996 1.5418
C -0.2787 0.5642 -0.4952
N -0.5170 1.0793 2.3504
H -2.0364 1.8902 1.2084
H -0.5933 1.5386 -0.8868
H 0.1849 -0.2155 -5.0717
H 0.2517 2.6549 1.2556
C 0.5807 1.6696 1.5956
C -1.4353 0.0065 0.3404
C 0.7691 -2.4390 -2.5879
C -0.0429 0.1818 -2.9757
C 0.4609 -1.6360 -1.4970
H 1.3291 -0.1548 0.7589
H 1.3328 1.1122 4.0984
C 0.2647 -0.6186 -4.0718
H 1.0847 -3.4608 -2.4294
H -1.1874 -0.9933 0.7032
H -0.3613 1.2052 -3.1308
N 0.9289 0.2012 3.9687
C 0.9449 0.8018 0.3961
H 0.9122 -2.5577 -4.7287
H 1.7402 1.2760 -0.1824
O -1.1255 -0.7086 3.6314
H -2.3297 -0.0826 -0.2787

Rotational constants (GHz): 1.493, 0.300, 0.290

c1ccc(C[C@@H]2CC[C@@H](CNc3cn[nH]n3)C2)cc1, C15H20N4:

39
c1ccc(C[C@@H]2CC[C@@H](CNc3cn[nH]n3)C2)cc1 C15H20N4
C -0.1485 0.4890 1.4680
H 2.0738 -0.2367 3.3195
H 1.6890 2.7302 -0.4457
N 0.0783 -3.3732 -1.6613
H -0.9320 0.3064 0.7324
H 1.2080 -0.8596 0.5113
H 0.1537 -1.7292 3.2155
H 1.6590 2.0186 3.0770
C 0.4120 -1.9068 2.1699
H 2.7702 2.0708 1.7210
H 1.1977 -2.6621 2.1484
C 1.1461 1.7935 -0.3013
H 0.7385 -3.6692 -2.3550
C -1.8270 2.7269 -2.4764
H -1.6090 -1.9421 1.7317
C -0.7521 2.8191 -1.5996
C -1.3875 0.3804 -2.7645
H 0.2768 -0.4023 -1.6624
C 0.0208 1.6982 -1.2936
H -2.9835 1.4331 -3.7435
C 0.9018 -0.6177 1.5295
C -0.3101 0.4804 -1.8898
N -1.2046 -3.2472 -1.9291
H 0.1176 2.6483 1.3803
C -1.7275 -2.8672 -0.7657
N 0.4557 -3.1092 -0.4074
H -0.6220 0.5997 2.4504
H -2.4099 3.6078 -2.7071
N -0.7752 -2.4704 1.5302
C 0.6790 1.7373 1.1647
C 1.8822 1.5712 2.1084
H -0.5042 3.7732 -1.1504
C -2.1490 1.5055 -3.0603
H 3.0388 -0.2911 1.8590
C -0.6914 -2.7834 0.1861
C 2.0839 0.0413 2.2635
H -2.7801 -2.6744 -0.6628
H 1.8600 0.9879 -0.4852
H -1.6292 -0.5771 -3.2059

Rotational constants (GHz): 0.431, 0.368, 0.224

FC(F)(F)[C@@H]1C[C@@H](/C=C/[C@@H]2CS[C@@H]3CCCN[C@@H]23)CS1, C14H20F3NS2:

40
FC(F)(F)[C@@H]1C[C@@H](/C=C/[C@@H]2CS[C@@H]3CCCN[C@@H]23)CS1 C14H20F3NS2
S 3.4323 2.3612 -0.2116
H 3.1850 -1.6897 -3.0994
C 1.9052 2.5864 0.7835
F -4.5982 -2.1073 -0.3892
H -4.2421 1.4865 1.5103
C -3.2881 -2.0582 -0.6396
C 2.9785 -1.3180 -2.0945
H 3.5255 -1.9601 -1.3978
N 1.0661 -0.8519 -0.5216
C 1.5517 0.5129 -0.4170
C -2.4272 0.4532 2.0686
H -3.8520 -1.1515 1.7894
H -0.7942 1.9189 0.3681
F -2.7710 -3.2358 -0.2498
H -2.1942 -1.7246 2.0408
H 2.1617 2.9915 1.7588
F -3.1378 -1.9842 -1.9670
H -1.5218 -1.0135 -0.1784
C 1.2160 1.2218 0.8934
H 3.5339 -0.0032 0.1892
S -3.1969 0.6912 -0.5103
H -0.3771 -0.0297 2.6825
C 3.0625 0.6231 -0.5757
H -2.7746 2.4011 1.1355
H 1.6661 0.6512 1.7129
C -0.9340 0.6019 1.9947
H 1.4602 -1.4022 0.2357
C 3.4777 0.1226 -1.9473
C -2.8020 -0.9499 1.5738
H 1.1667 -2.4751 -1.8242
C 1.4805 -1.4319 -1.8051
H 1.0895 1.0800 -1.2355
C -0.2591 1.3139 1.0940
H -2.7554 0.5757 3.1035
H 3.0267 0.7618 -2.7106
H 4.5591 0.1693 -2.0783
H 1.2582 3.2963 0.2696
H 0.9180 -0.9131 -2.5856
C -3.2121 1.4054 1.1702
C -2.5836 -0.9260 0.0637

Rotational constants (GHz): 0.471, 0.169, 0.138